Calculated conformers (gas phase, atoms numbered as in the SMILES, hydrogens last, from a machine-learned potential, ±0.1 kcal/mol)

C=CCC(=O)/N=C\c1ccccc1

| conformer | shape | energy above the lowest (kcal/mol) |
| --- | --- | --- |
| 1 | C1-C2-C3-C4 -124°; C2-C3-C4-O5 -16°; C3-C4-N6-C7 -86°; N6-C7-C8-C9 -13° | 0.00 |
| 2 | C1-C2-C3-C4 -112°; C2-C3-C4-O5 -114°; C3-C4-N6-C7 -96°; N6-C7-C8-C9 155° | 0.43 |
| 3 | C1-C2-C3-C4 -128°; C2-C3-C4-O5 -6°; C3-C4-N6-C7 88°; N6-C7-C8-C9 -160° | 0.67 |
| 4 | C1-C2-C3-C4 -122°; C2-C3-C4-O5 -85°; C3-C4-N6-C7 88°; N6-C7-C8-C9 -159° | 1.40 |

C=CCC(=O)/N=C\c1ccncc1

| conformer | shape | energy above the lowest (kcal/mol) |
| --- | --- | --- |
| 1 | C1-C2-C3-C4 -123°; C2-C3-C4-O5 -16°; C3-C4-N6-C7 -89°; N6-C7-C8-C9 164° | 0.00 |
| 2 | C1-C2-C3-C4 -112°; C2-C3-C4-O5 -113°; C3-C4-N6-C7 -97°; N6-C7-C8-C9 -29° | 0.15 |
| 3 | C1-C2-C3-C4 112°; C2-C3-C4-O5 -137°; C3-C4-N6-C7 -99°; N6-C7-C8-C9 154° | 0.42 |
| 4 | C1-C2-C3-C4 -129°; C2-C3-C4-O5 -7°; C3-C4-N6-C7 90°; N6-C7-C8-C9 -155° | 0.63 |